# Reaction enthalpies from bond strengths (calculated, isolated molecules, 298.15 K, bond dissociation enthalpies in kJ/mol, machine-learned potential, ±1.8 kJ/mol)

O=C=CC=CO + hydrogen bromide (Br) -> OC=CBr + ketene (C=C=O): ΔH 21.7 kJ/mol
  broken: C-C in O=C=CC=CO 450.0, Br-H in hydrogen bromide (Br) 364.7
  formed: C-Br in OC=CBr 349.7, C-H in ketene (C=C=O) 443.3